Enthalpies of isomers (calculated, isolated molecules, 298.15 K, from a machine-learned potential, ±0.011 eV)

C8H15NOS

isomer: ΔH relative to the lowest isomer listed (eV)
- CS[C@H]1CCC[C@H]1NC(C)=O: 0.000
- CS[C@H]1CCC[C@@H]1NC(C)=O: 0.034

C12H14O3

- Cc1ccc(/C=C/OCCC(=O)O)cc1: 0.000
- Cc1ccc(/C=C\OCCC(=O)O)cc1: 0.027

C7H14

- C[C@H]1CC[C@@H](C)C1: 0.000
- CCC1CCCC1: 0.091
- C/C=C/C(C)(C)C: 0.472
- C=C(C)[C@H](C)CC: 0.538
- C/C=C/CC(C)C: 0.544
- C=C(C)CCCC: 0.582
- C=CCCC(C)C: 0.666
- CC[C@@H]1C[C@H](C)C1: 0.776
- CC(C)(C)C1CC1: 0.849
- CC[C@H]1C[C@@H]1CC: 0.885
- CCCC1CCC1: 0.889
- CC[C@H](C)C1CC1: 0.925